Tautomers (computed, gas phase, 298.15 K, from a machine-learned potential, ±0.02 eV):

tautomer A                   tautomer B                   ΔH (A to B) (eV)  ΔG (A to B) (eV)  B at equilibrium (%)
COC(Cc1ccc(N)cc1)=NCN=C(C)O  COC(Cc1ccc(N)cc1)=NCNC(C)=O  -0.487            -0.531            >99
C=C(O)NCN=C(Cc1ccc(N)cc1)OC  COC(Cc1ccc(N)cc1)=NCNC(C)=O  -1.108            -1.151            >99
C=C(O)OCC(=NCCOC)OC          COCCN=C(COC(C)=O)OC          -1.177            -1.207            >99
C=C(O)OCC(O)[Si](C)(C)C      CC(=O)OCC(O)[Si](C)(C)C      -1.124            -1.125            >99
C[Si](C)(C)C(O)C=C(O)O       C[Si](C)(C)C(O)CC(=O)O       -0.988            -1.013            >99
C[Si](C)(C)C(O)C=C(N)O       C[Si](C)(C)C(O)CC(N)=O       -0.939            -0.979            >99
C[Si](C)(C)C(O)CC(=N)O       C[Si](C)(C)C(O)CC(N)=O       -0.585            -0.609            >99
C[Si](C)(C)C(O)C=CO          C[Si](C)(C)C(O)CC=O          -0.277            -0.307            >99